Calculated electron affinities of radicals (isolated molecules, 298.15 K, machine-learned potential, ±2 kJ/mol)

radical	anion	electron affinity (kJ/mol)
CCc1cc(C[NH])cc(OC)n1	CCc1cc(C[NH-])cc(OC)n1	114.6